**Calculated geometry (gas phase, Å, at the energy minimum)**

33
C13H10F2N4O2S2
C -1.517 0.571 0.357
C -2.523 -1.669 0.487
N -1.816 -0.695 -0.159
H 4.881 3.683 -2.185
C 0.572 -2.574 0.422
H -1.971 -2.994 -1.138
C -2.343 -3.047 -0.118
S 1.828 -1.525 0.914
C 2.156 3.129 0.300
N 1.591 -2.113 -1.464
C 0.585 1.712 -1.209
C 3.255 3.353 -0.644
C -1.388 -3.855 0.754
H -0.972 -4.698 0.205
H -1.888 -4.196 1.654
C 4.111 3.528 -1.470
H -1.280 -0.980 -0.961
O -0.296 -3.061 1.282
O -3.175 -1.475 1.493
H 1.439 1.037 -1.203
S -1.350 2.702 1.844
F 2.400 1.993 1.008
H 0.647 3.960 -0.941
C 0.810 3.039 -0.385
N 2.336 -1.418 -0.697
N 0.573 -2.787 -0.871
F 2.119 4.142 1.209
H 0.260 1.887 -2.232
C -2.057 1.165 1.475
H -2.832 0.764 2.104
C -0.331 2.561 0.488
C -0.517 1.412 -0.202
H -3.306 -3.553 -0.115
SMILES: C#CC(F)(F)[C@H]1Cc2c(NC(=O)CCOc3nnns3)csc21